Computed reaction energies (gas phase, 298.15 K, ±3 kJ/mol):

reaction	heat of reaction (kJ/mol)	Gibbs energy of reaction (kJ/mol)
CC(=O)NC(CC=O)CCN + water (O) -> CC(=O)NC(CCN)CC(O)O	-47.0	6.9
CC(=O)NC(CC=O)CCN + methylamine (CN) -> CN=CCC(CCN)NC(C)=O + water (O)	-19.6	-13.9
O=P(O)(O)CC=CCC(F)(F)F + 1,3-butadiene (C=CC=C) -> O=P(O)(O)CC1CC=CCC1CC(F)(F)F	-160.5	-95.6
O=P(O)(O)CC=CCC(F)(F)F + hydrogen bromide (Br) -> O=P(O)(O)CC(Br)CCC(F)(F)F	-67.2	-20.4
CN(C)c1coc(S(C)(=O)=O)n1 + chlorine (ClCl) -> CN(C)c1nc(S(C)(=O)=O)oc1Cl + hydrogen chloride (Cl)	-94.3	-92.3
CN(C)c1coc(S(C)(=O)=O)n1 + chlorine (ClCl) -> CN(C)c1coc(S(=O)(=O)CCl)n1 + hydrogen chloride (Cl)	-92.2	-88.9